**Electron affinities of radicals, computed (isolated molecules, 298.15 K, ±3 kJ/mol)**

radical	anion	electron affinity (kJ/mol)
[CH2]C(=O)Nc1c[nH]cc1CCCC1CC1	[CH2-]C(=O)Nc1c[nH]cc1CCCC1CC1	155
CC(=O)[N]c1c[nH]cc1CCCC1CC1	CC(=O)[N-]c1c[nH]cc1CCCC1CC1	213
CC(=O)NC1=C[N]C=C1CCCC1CC1	CC(=O)Nc1c[n-]cc1CCCC1CC1	242
[CH2]C(=O)Nc1c[nH]nn1	[CH2-]C(=O)Nc1c[nH]nn1	187
CC(=O)[N]c1c[nH]nn1	CC(=O)[N-]c1c[nH]nn1	276
CC(=O)NC1=C[N]N=N1	CC(=O)Nc1c[n-]nn1	316
[CH2]C(=O)Nc1cc(C#N)cc(N(C)C2CCC(N)NC2F)c1	[CH2-]C(=O)Nc1cc(C#N)cc(N(C)C2CCC(N)NC2F)c1	218
CC(=O)[N]c1cc(C#N)cc(N(C)C2CCC(N)NC2F)c1	CC(=O)[N-]c1cc(C#N)cc(N(C)C2CCC(N)NC2F)c1	305
CC(=O)Nc1cc(C#N)cc(N(C)C2CCC([NH])NC2F)c1	CC(=O)Nc1cc(C#N)cc(N(C)C2CCC([NH-])NC2F)c1	148
[CH2]C(=O)Nc1cc(C(C)=O)c(CN)c(S(N)(=O)=O)c1	[CH2-]C(=O)Nc1cc(C(C)=O)c(CN)c(S(N)(=O)=O)c1	235
CC(=O)[N]c1cc(C(C)=O)c(CN)c(S(N)(=O)=O)c1	CC(=O)[N-]c1cc(C(C)=O)c(CN)c(S(N)(=O)=O)c1	317
[CH2]C(=O)c1cc(NC(C)=O)cc(S(N)(=O)=O)c1CN	[CH2-]C(=O)c1cc(NC(C)=O)cc(S(N)(=O)=O)c1CN	278
CC(=O)Nc1cc(C(C)=O)c(CN)c(S([NH])(=O)=O)c1	CC(=O)Nc1cc(C(C)=O)c(CN)c(S([NH-])(=O)=O)c1	365
[CH2]C(=O)Nc1cc(C=NC2CCCC2)cc(S)c1[N+](=O)[O-]	[CH2-]C(=O)Nc1cc(C=NC2CCCC2)cc(S)c1[N+](=O)[O-]	245
CC(=O)[N]c1cc(C=NC2CCCC2)cc(S)c1[N+](=O)[O-]	CC(=O)[N-]c1cc(C=NC2CCCC2)cc(S)c1[N+](=O)[O-]	332
CC(=O)Nc1cc(C=NC2CCCC2)cc([S])c1[N+](=O)[O-]	CC(=O)Nc1cc(C=NC2CCCC2)cc([S-])c1[N+](=O)[O-]	302
[CH2]C(=O)Nc1cc(Cl)cc(Br)n1	[CH2-]C(=O)Nc1cc(Cl)cc(Br)n1	235
CC(=O)[N]c1cc(Cl)cc(Br)n1	CC(=O)[N-]c1cc(Cl)cc(Br)n1	337
[CH2]C(=O)Nc1cc(F)ccc1C(=O)O	[CH2-]C(=O)Nc1cc(F)ccc1C(=O)O	214
CC(=O)[N]c1cc(F)ccc1C(=O)O	CC(=O)[N-]c1cc(F)ccc1C(=O)O	387
CC(=O)Nc1cc(F)ccc1C([O])=O	CC(=O)Nc1cc(F)ccc1C(=O)[O-]	422
[CH2]C(=O)Nc1cc(N)c2cnc(N)c(C)c2c1	[CH2-]C(=O)Nc1cc(N)c2cnc(N)c(C)c2c1	209
CC(=O)[N]c1cc(N)c2cnc(N)c(C)c2c1	CC(=O)[N-]c1cc(N)c2cnc(N)c(C)c2c1	271
CC(=O)Nc1cc([NH])c2cnc(N)c(C)c2c1	CC(=O)Nc1cc([NH-])c2cnc(N)c(C)c2c1	222
CC(=O)Nc1cc(N)c2cnc([NH])c(C)c2c1	CC(=O)Nc1cc(N)c2cnc([NH-])c(C)c2c1	202
[CH2]C(=O)Nc1cc(OC(=O)c2ccccn2)ccn1	[CH2-]C(=O)Nc1cc(OC(=O)c2ccccn2)ccn1	203
CC(=O)[N]c1cc(OC(=O)c2ccccn2)ccn1	CC(=O)[N-]c1cc(OC(=O)c2ccccn2)ccn1	296
[CH2]C(=O)Nc1ccc(C(C)(C)C)cc1N=CC1CCCC1	[CH2-]C(=O)Nc1ccc(C(C)(C)C)cc1N=CC1CCCC1	179
CC(=O)[N]c1ccc(C(C)(C)C)cc1N=CC1CCCC1	CC(=O)[N-]c1ccc(C(C)(C)C)cc1N=CC1CCCC1	258
[CH2]C(=O)Nc1ccc(CN)c(C(N)=O)c1	[CH2-]C(=O)Nc1ccc(CN)c(C(N)=O)c1	201
CC(=O)[N]c1ccc(CN)c(C(N)=O)c1	CC(=O)[N-]c1ccc(CN)c(C(N)=O)c1	291
CC(=O)Nc1ccc(CN)c(C([NH])=O)c1	CC(=O)Nc1ccc(CN)c(C([NH-])=O)c1	321
[CH2]C(=O)Nc1ccc(NC(=O)NC2NC2O)c(P(C)C)c1	[CH2-]C(=O)Nc1ccc(NC(=O)NC2NC2O)c(P(C)C)c1	195
CC(=O)[N]c1ccc(NC(=O)NC2NC2O)c(P(C)C)c1	CC(=O)[N-]c1ccc(NC(=O)NC2NC2O)c(P(C)C)c1	274
CC(=O)Nc1ccc([N]C(=O)NC2NC2O)c(P(C)C)c1	CC(=O)Nc1ccc([N-]C(=O)NC2NC2O)c(P(C)C)c1	296
CC(=O)Nc1ccc(NC(=O)[N]C2NC2O)c(P(C)C)c1	CC(=O)Nc1ccc(NC(=O)[N-]C2NC2O)c(P(C)C)c1	290
CC(=O)Nc1ccc(NC(=O)NC2[N]C2O)c(P(C)C)c1	CC(=O)Nc1ccc(NC(=O)NC2[N-]C2O)c(P(C)C)c1	219